Deprotonation enthalpies, computed (isolated molecules, 298.15 K, machine-learned potential, ±0.02 eV)

**CSc1c[nH]c2cc(C(C)C)ccc12**

ion formed: atom, deprotonation enthalpy (eV)
CSc1c[n-]c2cc(C(C)C)ccc12: N, 14.870

**CSc1c[nH]c2cc(C(F)(F)F)ccc12**

CSc1c[n-]c2cc(C(F)(F)F)ccc12: N, 14.485

**CSc1c[nH]c2cc(C)ccc12**

CSc1c[n-]c2cc(C)ccc12: N, 14.900

**CSc1c[nH]c2cc(C3CC3)ccc12**

CSc1c[n-]c2cc(C3CC3)ccc12: N, 14.875

**CSc1c[nH]c2cc(C=O)ccc12**

CSc1c[n-]c2cc(C=O)ccc12: N, 14.428

**CSc1c[nH]c2cc(CO)ccc12**

CSc1c[n-]c2cc(CO)ccc12: N, 14.687
CSc1c[nH]c2cc(C[O-])ccc12: O, 15.910